Calculated proton affinities (gas phase, 298.15 K, from a machine-learned potential, ±0.02 eV)

C#CC(=O)CC(=O)O:

ion formed	atom	proton affinity (eV)
C#CC(=[OH+])CC(=O)O	O	8.704
C#CC(=O)CC(O)=[OH+]	O	8.697

C=CCC(=O)CC(=O)O:

ion formed	atom	proton affinity (eV)
C=CCC(=[OH+])CC(=O)O	O	8.913

CS(=O)(=O)C(=O)CC(=O)O:

ion formed	atom	proton affinity (eV)
CS(=O)(=[OH+])C(=O)CC(=O)O	O	8.554
CS(=O)(=O)C(=O)CC(O)=[OH+]	O	8.549

N#CC(=O)CC(=O)O:

ion formed	atom	proton affinity (eV)
N#CC(=O)CC(O)=[OH+]	O	8.074
[NH+]#CC(=O)CC(=O)O	N	7.901

O=C(O)CC(=O)CC(=O)O:

ion formed	atom	proton affinity (eV)
O=C(O)CC(=O)CC(O)=[OH+]	O	8.761
O=C(O)CC(=[OH+])CC(=O)O	O	8.747

C#CC(=O)CCC(=O)C1CC1:

ion formed	atom	proton affinity (eV)
C#CC(=O)CCC(=[OH+])C1CC1	O	9.319

C#CC(=O)CCC(=O)c1ccco1:

ion formed	atom	proton affinity (eV)
C#CC(=O)CCC(=[OH+])c1ccco1	O	9.427

C#CC(=O)CCC=O:

ion formed	atom	proton affinity (eV)
C#CC(=[OH+])CCC=O	O	8.811